# Isomers, computed (isolated molecules, 298.15 K)

## C9H12N2O (±0.9 kJ/mol)

| isomer | relative enthalpy (kJ/mol) |
| --- | --- |
| N/C(CCc1ccccc1)=N/O | 14 |
| N/C(CCc1ccccc1)=N\O | 0 |

## C8H13NO2 (±0.9 kJ/mol)

| isomer | relative enthalpy (kJ/mol) |
| --- | --- |
| CC(=O)N[C@@H]1CC[C@@H]2O[C@H]2C1 | 180 |
| CC(=O)N[C@@H]1CC[C@H]2O[C@H]2C1 | 4 |
| CC(=O)N[C@@H]1CC[C@@H]2O[C@@H]2C1 | 0 |

## C13H12N2O2S (±3 kJ/mol)

| isomer | relative enthalpy (kJ/mol) |
| --- | --- |
| S=C(NOc1ccccc1)NOc1ccccc1 | 397 |
| NNc1cccc(Sc2ccccc2)c1C(=O)O | 106 |
| CC(=O)N1Cc2cc3ccccc3nc2S[C@@H]1O | 6 |
| CC(=O)Nc1nc(C(=O)Cc2ccccc2)cs1 | 0 |